**Enthalpies of isomers, computed (isolated molecules, 298.15 K, machine-learned potential, ±0.6 kcal/mol)**

**C12H14F3NO**

isomer	relative enthalpy (kcal/mol)
CCCC(=O)NCc1ccc(C(F)(F)F)cc1	0.0
Cc1ccc(CC(=O)N(C)CC(F)(F)F)cc1	5.4
CN(CCc1ccccc1)C(=O)CC(F)(F)F	6.6
CCC(=O)N(C)Cc1ccc(C(F)(F)F)cc1	6.6
CN(CC(F)(F)F)C(=O)CCc1ccccc1	6.7
C=C(C)[C@](N)(O)Cc1ccc(C(F)(F)F)cc1	18.7
C=CC[C@](N)(O)Cc1ccc(C(F)(F)F)cc1	19.6
CN(C)CC(=O)Cc1ccc(C(F)(F)F)cc1	25.3
Cc1ccc(/C=C/N(C)COC(F)(F)F)cc1	27.7
CN(/C=C/OC(F)(F)F)CCc1ccccc1	37.7
CN(C)CO/C=C\c1ccc(C(F)(F)F)cc1	40.6
CN(C)/C=C/OCc1ccc(C(F)(F)F)cc1	48.7

**C11H15NO**

isomer	relative enthalpy (kcal/mol)
NC(=O)CCCCc1ccccc1	0.0
CC(=O)CCCCc1ccncc1	17.5
OCC/N=C/CCc1ccccc1	30.1
Nc1ccc(CCC[C@H]2CO2)cc1	40.3
COC/N=C/CCc1ccccc1	40.8

**C7H9BrSi**

isomer	relative enthalpy (kcal/mol)
Br[SiH2]Cc1ccccc1	0.0
BrC[SiH2]c1ccccc1	30.0